## Computed geometry and vibrations of C=CN(C)COc1ccccc1, C10H13NO (isolated molecules, Å, at the energy minimum)

Frequencies (harmonic, cm-1): 33, 49, 72, 133, 172, 221, 230, 244, 315, 377, 417, 450, 469, 516, 561, 621, 633, 703, 712, 765, 824, 827, 831, 875, 898, 978, 989, 997, 1002, 1020, 1024, 1048, 1088, 1105, 1129, 1153, 1171, 1196, 1257, 1268, 1320, 1328, 1348, 1362, 1411, 1422, 1448, 1476, 1491, 1492, 1522, 1529, 1536, 1635, 1653, 1690, 3017, 3028, 3084, 3095, 3137, 3172, 3181, 3184, 3191, 3204, 3211, 3219, 3268
Zero-point energy: 556.4 kJ/mol
Entropy at 298.15 K (vibrations below 60 cm^-1 counted as 60): 442.6 J/(mol K)
Rotational constants (GHz): 2.702, 0.414, 0.397

25
C=CN(C)COc1ccccc1 C10H13NO
C -1.295 -0.549 3.814
C -1.528 -0.440 2.502
N -1.289 0.679 1.713
C -0.543 1.765 2.313
C -1.057 0.445 0.338
O 0.274 -0.045 0.148
C 0.674 -0.283 -1.131
C 1.989 -0.727 -1.282
C 2.487 -0.998 -2.545
C 1.685 -0.831 -3.674
C 0.381 -0.391 -3.517
C -0.137 -0.114 -2.251
H -0.837 0.236 4.395
H -1.578 -1.456 4.324
H -1.974 -1.262 1.958
H -0.431 2.561 1.581
H -1.090 2.153 3.170
H 0.449 1.446 2.643
H -1.173 1.377 -0.219
H -1.770 -0.296 -0.029
H 2.596 -0.851 -0.397
H 3.506 -1.343 -2.651
H 2.075 -1.044 -4.658
H -0.254 -0.258 -4.382
H -1.157 0.224 -2.161